Calculated bonds broken and formed (isolated molecules, 298.15 K, bond dissociation enthalpies in kcal/mol, ±0.5 kcal/mol)

CC(=O)CC(O)C=CF + N → NF + C=CC(O)CC(C)=O
Broken: F-C in CC(=O)CC(O)C=CF 124.1, N-H in N 107.2
Formed: F-N in NF 69.7, C-H in C=CC(O)CC(C)=O 111.5
ΔH = 231.3 - 181.2 = 50.1 kcal/mol